Computed conformers (isolated molecules, atoms numbered as in the SMILES, hydrogens last, machine-learned potential, ±0.1 kcal/mol)

**O=Cc1cnon1**

conformer: shape; ΔE (kcal/mol)
1: O1-C2-C3-C4 0°; 0.00
2: O1-C2-C3-C4 -180°; 4.28

**C1=C(C2CCC2)[C@@H]2CC[C@H]1C2**

1: C1-C2-C3-C4 -129°; 0.00
2: C1-C2-C3-C4 116°; 0.05
3: C1-C2-C3-C4 -104°; 0.27
4: C1-C2-C3-C4 112°; 0.82
5: C1-C2-C3-C4 -7°; 1.18

**C#C[C@@H](CN)Cc1ccco1**

conformer: shape | ΔE (kcal/mol)
1: C2-C3-C4-N5 62°; C3-C4-N5-H16 175°; C2-C3-C6-C7 176°; C3-C6-C7-C8 113° | 0.00
2: C2-C3-C4-N5 -58°; C3-C4-N5-H16 -61°; C2-C3-C6-C7 62°; C3-C6-C7-C8 -112° | 0.74
3: C2-C3-C4-N5 61°; C3-C4-N5-H16 -66°; C2-C3-C6-C7 60°; C3-C6-C7-C8 -114° | 0.82
4: C2-C3-C4-N5 -58°; C3-C4-N5-H16 55°; C2-C3-C6-C7 175°; C3-C6-C7-C8 -88° | 1.11
5: C2-C3-C4-N5 -64°; C3-C4-N5-H16 -179°; C2-C3-C6-C7 -68°; C3-C6-C7-C8 88° | 1.36

**CC(=O)[C@@]1(C)c2nc3nnsc3nc2C[C@@H]1NO**

1: C1-C2-C4-C5 -47°; C15-C16-N17-O18 -45°; C16-N17-O18-H29 -133° | 0.00
2: C1-C2-C4-C5 -48°; C15-C16-N17-O18 73°; C16-N17-O18-H29 -130° | 0.50
3: C1-C2-C4-C5 -26°; C15-C16-N17-O18 -173°; C16-N17-O18-H29 -115° | 0.89
4: C1-C2-C4-C5 -48°; C15-C16-N17-O18 57°; C16-N17-O18-H29 124° | 1.16

**C#CNC(=O)c1ccc(NC(=O)[C@@H]2CC[C@@H]([Si](C)(C)C)C2)cn1**

1: C2-N3-C4-O5 0°; N3-C4-C6-C7 180°; C8-C9-N10-C11 -1°; C9-N10-C11-O12 2°; N10-C11-C13-C14 -144° | 0.00
2: C2-N3-C4-O5 0°; N3-C4-C6-C7 180°; C8-C9-N10-C11 2°; C9-N10-C11-O12 -4°; N10-C11-C13-C14 -84° | 0.15
3: C2-N3-C4-O5 0°; N3-C4-C6-C7 180°; C8-C9-N10-C11 -1°; C9-N10-C11-O12 -1°; N10-C11-C13-C14 -114° | 0.21
4: C2-N3-C4-O5 0°; N3-C4-C6-C7 180°; C8-C9-N10-C11 178°; C9-N10-C11-O12 1°; N10-C11-C13-C14 -123° | 0.78
5: C2-N3-C4-O5 0°; N3-C4-C6-C7 179°; C8-C9-N10-C11 -4°; C9-N10-C11-O12 1°; N10-C11-C13-C14 65° | 1.31

**C#CNC(=O)c1ccc(NC(=O)[C@@H]2CC[C@H]([Si](C)(C)C)C2)cn1**

1: C2-N3-C4-O5 0°; N3-C4-C6-C7 -180°; C8-C9-N10-C11 1°; C9-N10-C11-O12 -2°; N10-C11-C13-C14 -102° | 0.00
2: C2-N3-C4-O5 0°; N3-C4-C6-C7 -179°; C8-C9-N10-C11 -2°; C9-N10-C11-O12 3°; N10-C11-C13-C14 -156° | 0.05
3: C2-N3-C4-O5 0°; N3-C4-C6-C7 180°; C8-C9-N10-C11 -2°; C9-N10-C11-O12 1°; N10-C11-C13-C14 -135° | 0.14
4: C2-N3-C4-O5 0°; N3-C4-C6-C7 -180°; C8-C9-N10-C11 179°; C9-N10-C11-O12 2°; N10-C11-C13-C14 -157° | 0.56
5: C2-N3-C4-O5 -1°; N3-C4-C6-C7 -180°; C8-C9-N10-C11 -177°; C9-N10-C11-O12 0°; N10-C11-C13-C14 -121° | 0.60